## Computed enthalpies of homolysis (isolated molecules, 298.15 K, ±2 kJ/mol)

### CC(=O)Nc1cncc(C=O)c1

| bond | radicals formed | enthalpy of homolysis (kJ/mol) |
| --- | --- | --- |
| C-H | CC(=O)Nc1[c]c(C=O)cnc1 + hydrogen atom ([H]) | 474.2 |
| C-N | CC([NH])=O + O=Cc1c[c]cnc1 | 459.5 |
| C-H | CC(=O)Nc1cn[c]c(C=O)c1 + hydrogen atom ([H]) | 452.4 |
| C-H | CC(=O)Nc1[c]ncc(C=O)c1 + hydrogen atom ([H]) | 444.2 |
| N-H | CC(=O)[N]c1cncc(C=O)c1 + hydrogen atom ([H]) | 410.6 |
| C-H | [CH2]C(=O)Nc1cncc(C=O)c1 + hydrogen atom ([H]) | 410.1 |
| C-C | CC(=O)Nc1c[c]cnc1 + formyl radical ([CH]=O) | 409.9 |
| C-H | CC(=O)Nc1cncc([C]=O)c1 + hydrogen atom ([H]) | 381.3 |
| C-C | methyl radical ([CH3]) + O=[C]Nc1cncc(C=O)c1 | 372.5 |
| C-N | acetyl radical (C[C]=O) + [NH]c1cncc(C=O)c1 | 352.3 |

### CC(=O)Nc1cncc(CO)c1

| bond | radicals formed | enthalpy of homolysis (kJ/mol) |
| --- | --- | --- |
| C-H | CC(=O)Nc1[c]c(CO)cnc1 + hydrogen atom ([H]) | 470.3 |
| C-N | CC([NH])=O + OCc1c[c]cnc1 | 458.6 |
| C-H | CC(=O)Nc1cn[c]c(CO)c1 + hydrogen atom ([H]) | 451.1 |
| C-H | CC(=O)Nc1[c]ncc(CO)c1 + hydrogen atom ([H]) | 443.8 |
| O-H | CC(=O)Nc1cncc(C[O])c1 + hydrogen atom ([H]) | 439.8 |
| C-C | CC(=O)Nc1c[c]cnc1 + [CH2]O | 414.6 |
| C-H | [CH2]C(=O)Nc1cncc(CO)c1 + hydrogen atom ([H]) | 411.8 |
| N-H | CC(=O)[N]c1cncc(CO)c1 + hydrogen atom ([H]) | 405.4 |
| C-C | methyl radical ([CH3]) + O=[C]Nc1cncc(CO)c1 | 370.9 |
| C-N | acetyl radical (C[C]=O) + [NH]c1cncc(CO)c1 | 348.8 |
| C-H | CC(=O)Nc1cncc([CH]O)c1 + hydrogen atom ([H]) | 347.4 |
| C-O | [CH2]c1cncc(NC(C)=O)c1 + hydroxyl radical ([OH]) | 338.9 |

### CC(=O)Nc1cncc(Cc2ccccc2)c1

| bond | radicals formed | enthalpy of homolysis (kJ/mol) |
| --- | --- | --- |
| C-H | CC(=O)Nc1cncc(Cc2cc[c]cc2)c1 + hydrogen atom ([H]) | 472.3 |
| C-H | CC(=O)Nc1cncc(Cc2[c]cccc2)c1 + hydrogen atom ([H]) | 471.6 |
| C-H | CC(=O)Nc1cncc(Cc2c[c]ccc2)c1 + hydrogen atom ([H]) | 470.7 |
| C-H | CC(=O)Nc1[c]c(Cc2ccccc2)cnc1 + hydrogen atom ([H]) | 469.9 |
| C-N | CC([NH])=O + [c]1cncc(Cc2ccccc2)c1 | 460.0 |
| C-H | CC(=O)Nc1cn[c]c(Cc2ccccc2)c1 + hydrogen atom ([H]) | 453.1 |
| C-H | CC(=O)Nc1[c]ncc(Cc2ccccc2)c1 + hydrogen atom ([H]) | 443.1 |
| C-H | [CH2]C(=O)Nc1cncc(Cc2ccccc2)c1 + hydrogen atom ([H]) | 409.9 |
| N-H | CC(=O)[N]c1cncc(Cc2ccccc2)c1 + hydrogen atom ([H]) | 405.1 |
| C-C | CC(=O)Nc1c[c]cnc1 + benzyl radical ([CH2]c1ccccc1) | 382.1 |
| C-C | [CH2]c1cncc(NC(C)=O)c1 + phenyl radical ([c]1ccccc1) | 380.3 |
| C-C | methyl radical ([CH3]) + O=[C]Nc1cncc(Cc2ccccc2)c1 | 369.5 |
| C-H | CC(=O)Nc1cncc([CH]c2ccccc2)c1 + hydrogen atom ([H]) | 349.4 |
| C-N | acetyl radical (C[C]=O) + [NH]c1cncc(Cc2ccccc2)c1 | 349.3 |

### CC(=O)Nc1cncc(Cl)c1

| bond | radicals formed | enthalpy of homolysis (kJ/mol) |
| --- | --- | --- |
| C-H | CC(=O)Nc1[c]c(Cl)cnc1 + hydrogen atom ([H]) | 479.0 |
| C-N | CC([NH])=O + Clc1c[c]cnc1 | 459.8 |
| C-H | CC(=O)Nc1cn[c]c(Cl)c1 + hydrogen atom ([H]) | 459.2 |
| C-H | CC(=O)Nc1[c]ncc(Cl)c1 + hydrogen atom ([H]) | 446.3 |
| C-H | [CH2]C(=O)Nc1cncc(Cl)c1 + hydrogen atom ([H]) | 410.1 |
| N-H | CC(=O)[N]c1cncc(Cl)c1 + hydrogen atom ([H]) | 409.0 |
| C-Cl | CC(=O)Nc1c[c]cnc1 + chlorine atom ([Cl]) | 402.6 |
| C-C | methyl radical ([CH3]) + O=[C]Nc1cncc(Cl)c1 | 372.0 |
| C-N | acetyl radical (C[C]=O) + [NH]c1cncc(Cl)c1 | 350.8 |

### CC(=O)Nc1cncc(NC(C)=O)c1

| bond | radicals formed | enthalpy of homolysis (kJ/mol) |
| --- | --- | --- |
| C-H | CC(=O)Nc1[c]c(NC(C)=O)cnc1 + hydrogen atom ([H]) | 472.7 |
| C-N | CC([NH])=O + CC(=O)Nc1c[c]cnc1 | 458.6 |
| C-H | CC(=O)Nc1[c]ncc(NC(C)=O)c1 + hydrogen atom ([H]) | 444.1 |
| C-H | [CH2]C(=O)Nc1cncc(NC(C)=O)c1 + hydrogen atom ([H]) | 409.8 |
| N-H | CC(=O)[N]c1cncc(NC(C)=O)c1 + hydrogen atom ([H]) | 407.1 |
| C-C | methyl radical ([CH3]) + CC(=O)Nc1cncc(N[C]=O)c1 | 369.6 |
| C-N | acetyl radical (C[C]=O) + CC(=O)Nc1cncc([NH])c1 | 348.3 |

### CC(=O)Nc1cncc(S(C)(=O)=O)c1

| bond | radicals formed | enthalpy of homolysis (kJ/mol) |
| --- | --- | --- |
| C-H | CC(=O)Nc1[c]c(S(C)(=O)=O)cnc1 + hydrogen atom ([H]) | 475.0 |
| C-N | CC([NH])=O + CS(=O)(=O)c1c[c]cnc1 | 461.6 |
| C-H | CC(=O)Nc1cn[c]c(S(C)(=O)=O)c1 + hydrogen atom ([H]) | 457.2 |
| C-H | CC(=O)Nc1[c]ncc(S(C)(=O)=O)c1 + hydrogen atom ([H]) | 444.3 |
| C-H | [CH2]S(=O)(=O)c1cncc(NC(C)=O)c1 + hydrogen atom ([H]) | 436.9 |
| C-H | [CH2]C(=O)Nc1cncc(S(C)(=O)=O)c1 + hydrogen atom ([H]) | 410.3 |
| N-H | CC(=O)[N]c1cncc(S(C)(=O)=O)c1 + hydrogen atom ([H]) | 410.1 |
| C-C | methyl radical ([CH3]) + CS(=O)(=O)c1cncc(N[C]=O)c1 | 373.7 |
| C-N | acetyl radical (C[C]=O) + CS(=O)(=O)c1cncc([NH])c1 | 353.5 |
| C-S | CC(=O)Nc1c[c]cnc1 + C[S](=O)=O | 340.5 |
| C-S | CC(=O)Nc1cncc([S](=O)=O)c1 + methyl radical ([CH3]) | 302.4 |

### CC(=O)Oc1cncc(-c2ccccc2)c1

| bond | radicals formed | enthalpy of homolysis (kJ/mol) |
| --- | --- | --- |
| C-C | CC(=O)Oc1c[c]cnc1 + phenyl radical ([c]1ccccc1) | 497.8 |
| C-H | CC(=O)Oc1cncc(-c2cc[c]cc2)c1 + hydrogen atom ([H]) | 472.9 |
| C-H | CC(=O)Oc1cncc(-c2[c]cccc2)c1 + hydrogen atom ([H]) | 472.9 |
| C-H | CC(=O)Oc1[c]c(-c2ccccc2)cnc1 + hydrogen atom ([H]) | 472.5 |
| C-H | CC(=O)Oc1cncc(-c2c[c]ccc2)c1 + hydrogen atom ([H]) | 471.8 |
| C-H | CC(=O)Oc1[c]ncc(-c2ccccc2)c1 + hydrogen atom ([H]) | 453.3 |
| C-H | CC(=O)Oc1cn[c]c(-c2ccccc2)c1 + hydrogen atom ([H]) | 449.6 |
| C-O | CC([O])=O + [c]1cncc(-c2ccccc2)c1 | 417.7 |
| C-H | [CH2]C(=O)Oc1cncc(-c2ccccc2)c1 + hydrogen atom ([H]) | 411.9 |
| C-C | methyl radical ([CH3]) + O=[C]Oc1cncc(-c2ccccc2)c1 | 393.6 |
| C-O | acetyl radical (C[C]=O) + [O]c1cncc(-c2ccccc2)c1 | 322.5 |

### CC(=O)Oc1cncc(C#N)c1

| bond | radicals formed | enthalpy of homolysis (kJ/mol) |
| --- | --- | --- |
| C-C | CC(=O)Oc1c[c]cnc1 + [C]#N | 553.8 |
| C-H | CC(=O)Oc1[c]c(C#N)cnc1 + hydrogen atom ([H]) | 479.2 |
| C-H | CC(=O)Oc1cn[c]c(C#N)c1 + hydrogen atom ([H]) | 458.1 |
| C-H | CC(=O)Oc1[c]ncc(C#N)c1 + hydrogen atom ([H]) | 454.7 |
| C-O | CC([O])=O + N#Cc1c[c]cnc1 | 417.0 |
| C-H | [CH2]C(=O)Oc1cncc(C#N)c1 + hydrogen atom ([H]) | 413.5 |
| C-C | methyl radical ([CH3]) + N#Cc1cncc(O[C]=O)c1 | 398.3 |
| C-O | acetyl radical (C[C]=O) + N#Cc1cncc([O])c1 | 329.7 |